# Enthalpies of homolysis, calculated (isolated molecules, 298.15 K, from a machine-learned potential, ±0.02 eV)

## NCCC=CCCO

| bond | radicals formed | enthalpy of homolysis (eV) |
| --- | --- | --- |
| C-C | [CH2]N + [CH2]C=CCCO | 2.958 |
| C-C | [CH2]C=CCCN + [CH2]O | 3.158 |
| C-H | NC[CH]C=CCCO + hydrogen atom ([H]) | 3.713 |
| C-N | amino radical ([NH2]) + [CH2]CC=CCCO | 3.731 |
| C-H | NCCC=C[CH]CO + hydrogen atom ([H]) | 3.815 |
| C-H | N[CH]CC=CCCO + hydrogen atom ([H]) | 3.994 |
| C-O | [CH2]CC=CCCN + hydroxyl radical ([OH]) | 4.127 |
| C-H | NCCC=CC[CH]O + hydrogen atom ([H]) | 4.151 |
| N-H | [NH]CCC=CCCO + hydrogen atom ([H]) | 4.257 |
| C-C | [CH2]CN + [CH]=CCCO | 4.407 |
| C-C | [CH]=CCCN + [CH2]CO | 4.421 |
| O-H | NCCC=CCC[O] + hydrogen atom ([H]) | 4.568 |
| C-H | NCCC=[C]CCO + hydrogen atom ([H]) | 4.688 |
| C-H | NCC[C]=CCCO + hydrogen atom ([H]) | 4.692 |

## c1cc2c(nn1)CCS2

| bond | radicals formed | enthalpy of homolysis (eV) |
| --- | --- | --- |
| C-H | [CH]1CSc2ccnnc21 + hydrogen atom ([H]) | 3.770 |
| C-H | [CH]1Cc2nnccc2S1 + hydrogen atom ([H]) | 3.984 |
| C-H | [c]1cc2c(nn1)CCS2 + hydrogen atom ([H]) | 4.711 |
| C-H | [c]1cnnc2c1SCC2 + hydrogen atom ([H]) | 4.852 |